Bond strengths of NCc1ncc(C(N)=O)nn1 (calculated, isolated molecules, 298.15 K, ±0.02 eV)

bond	radicals formed	bond dissociation enthalpy (eV)
C-N	[NH2] (amino radical) + [CH2]c1ncc(C(N)=O)nn1	3.281
C-C	[CH2]N + NC(=O)c1cn[c]nn1	4.212
C-C	NCc1nc[c]nn1 + N[C]=O	4.364
C-N	NCc1ncc([C]=O)nn1 + [NH2] (amino radical)	4.602
N-H	[NH]Cc1ncc(C(N)=O)nn1 + [H] (hydrogen atom)	4.369
C-H	N[CH]c1ncc(C(N)=O)nn1 + [H] (hydrogen atom)	3.198
C-H	NCc1n[c]c(C(N)=O)nn1 + [H] (hydrogen atom)	4.679
N-H	[NH]C(=O)c1cnc(CN)nn1 + [H] (hydrogen atom)	5.090